Deprotonation enthalpies (calculated, isolated molecules, 298.15 K, from a machine-learned potential, ±0.5 kcal/mol)

CN(C)CC(=O)CS:

ion formed: atom; deprotonation enthalpy (kcal/mol)
CN(C)CC(=O)C[S-]: S; 343.7
CN(C)CC(=O)[CH-]S: C; 353.3
CN(C)[CH-]C(=O)CS: C; 355.7

O=C(O)C1CC(F)CO1:

O=C([O-])C1CC(F)CO1: O; 337.4
O=C(O)[C-]1CC(F)CO1: C; 368.9